## Isomers (computed, gas phase, 298.15 K)

### C7H10F2O2 (±0.5 kcal/mol)

isomer                    ΔH relative to the lowest isomer listed (kcal/mol)
CC#C[C@@](O)(CC(F)F)OC    39.3
C=C[C@@H](CC(F)F)OC(C)=O  0.0
C=C(CO)CO/C=C/C(F)F       36.3

### C10H12N2O (±0.2 kcal/mol)

isomer                            ΔH relative to the lowest isomer listed (kcal/mol)
N[C@@H]1C[C@@H](C(=O)c2ccccc2)N1  0.0
N[C@@H]1C[C@H](C(=O)c2ccccc2)N1   1.6

### C7H12N2O (±0.2 kcal/mol)

isomer            ΔH relative to the lowest isomer listed (kcal/mol)
COCCN(C)/C=C\C#N  0.5
COCCN(C)/C=C/C#N  0.0